Bond lengths and angles, computed (gas phase, atoms numbered as in the SMILES, hydrogens last)

Cc1ccc(Cc2cccc(CO)c2)cc1

bond: length (Å)
C1-C2: 1.503
C2:C3: 1.396
C3:C4: 1.388
C4:C5: 1.396
C5-C6: 1.508
C6-C7: 1.510
C7:C8: 1.389
C8:C9: 1.395
C9:C10: 1.386
C10:C11: 1.398
C11-C12: 1.505
C12-O13: 1.421
C11:C14: 1.389
C5:C15: 1.391
C15:C16: 1.393
C16:C2: 1.392
C14:C7: 1.398

angle: value (degrees)
C1-C2-C3: 120.9
C1-C2-C16: 121.1
C3-C2-C16: 118.0
C2-C3-C4: 121.1
C3-C4-C5: 120.8
C4-C5-C6: 120.4
C4-C5-C15: 118.2
C6-C5-C15: 121.4
C5-C6-C7: 112.8
C6-C7-C8: 121.3
C6-C7-C14: 120.1
C8-C7-C14: 118.6
C7-C8-C9: 120.6
C8-C9-C10: 120.2

C=C[C@H](Cc1ccncc1)N=O

bond: length (Å)
C1=C2: 1.331
C2-C3: 1.493
C3-C4: 1.538
C4-C5: 1.500
C5:C6: 1.391
C6:C7: 1.390
C7:N8: 1.335
N8:C9: 1.336
C9:C10: 1.389
C3-N11: 1.498
N11=O12: 1.205
C10:C5: 1.392

angle: value (degrees)
C1-C2-C3: 123.4
C2-C3-C4: 112.7
C2-C3-N11: 107.6
C4-C3-N11: 105.4
C3-C4-C5: 111.0
C4-C5-C6: 121.8
C4-C5-C10: 120.9
C6-C5-C10: 117.2
C5-C6-C7: 119.2
C6-C7-N8: 123.9
C7-N8-C9: 116.6
N8-C9-C10: 123.8
C9-C10-C5: 119.3
C3-N11-O12: 113.2

COC[C@H]1CCC=C[C@H]1CC#N

bond: length (Å)
C1-O2: 1.412
O2-C3: 1.411
C3-C4: 1.517
C4-C5: 1.526
C5-C6: 1.523
C6-C7: 1.499
C7=C8: 1.334
C8-C9: 1.506
C9-C10: 1.545
C10-C11: 1.462
C11#N12: 1.157
C9-C4: 1.538

angle: value (degrees)
C1-O2-C3: 111.3
O2-C3-C4: 109.6
C3-C4-C5: 111.7
C3-C4-C9: 114.5
C5-C4-C9: 110.9
C4-C5-C6: 110.6
C5-C6-C7: 111.4
C6-C7-C8: 123.4
C7-C8-C9: 124.3
C8-C9-C10: 108.6
C8-C9-C4: 110.4
C10-C9-C4: 115.3
C9-C10-C11: 113.1
C10-C11-N12: 177.4

COC[C@H]1CCC=C[C@@H]1CC#N

bond: length (Å)
C1-O2: 1.409
O2-C3: 1.412
C3-C4: 1.516
C4-C5: 1.527
C5-C6: 1.524
C6-C7: 1.500
C7=C8: 1.334
C8-C9: 1.505
C9-C10: 1.536
C10-C11: 1.464
C11#N12: 1.156
C9-C4: 1.531

angle: value (degrees)
C1-O2-C3: 111.5
O2-C3-C4: 109.4
C3-C4-C5: 112.1
C3-C4-C9: 112.5
C5-C4-C9: 109.1
C4-C5-C6: 110.7
C5-C6-C7: 111.6
C6-C7-C8: 123.2
C7-C8-C9: 123.7
C8-C9-C10: 110.7
C8-C9-C4: 110.6
C10-C9-C4: 112.8
C9-C10-C11: 112.5
C10-C11-N12: 178.5